# Calculated bond strengths (isolated molecules, 298.15 K, ±2 kJ/mol)

## C=CCC(=O)NCN(C)C

bond	radicals formed	bond dissociation enthalpy (kJ/mol)
C-C	[CH]=C + [CH2]C(=O)NCN(C)C	405
C-C	[CH2]C=C + CN(C)CN[C]=O	303
C-N	C=CC[C]=O + CN(C)C[NH]	407
C-N	C=CCC([NH])=O + [CH2]N(C)C	382
C-N	[CH2]NC(=O)CC=C + C[N]C	314
C-N	C=CCC(=O)NC[N]C + [CH3]	332
C-H	[CH]=CCC(=O)NCN(C)C + [H]	465
C-H	C=[C]CC(=O)NCN(C)C + [H]	449
C-H	C=C[CH]C(=O)NCN(C)C + [H]	360
N-H	C=CCC(=O)[N]CN(C)C + [H]	451
C-H	C=CCC(=O)N[CH]N(C)C + [H]	392
C-H	[CH2]N(C)CNC(=O)CC=C + [H]	388

## C=CCC(=O)NCOC

bond	radicals formed	bond dissociation enthalpy (kJ/mol)
C-C	[CH]=C + [CH2]C(=O)NCOC	407
C-C	[CH2]C=C + COCN[C]=O	307
C-N	C=CC[C]=O + COC[NH]	409
C-N	C=CCC([NH])=O + [CH2]OC	409
C-O	[CH2]NC(=O)CC=C + C[O]	345
C-O	C=CCC(=O)NC[O] + [CH3]	354
C-H	[CH]=CCC(=O)NCOC + [H]	468
C-H	C=[C]CC(=O)NCOC + [H]	453
C-H	C=C[CH]C(=O)NCOC + [H]	359
N-H	C=CCC(=O)[N]COC + [H]	459
C-H	C=CCC(=O)N[CH]OC + [H]	395
C-H	[CH2]OCNC(=O)CC=C + [H]	404

## C=CCC(=O)NCOC(C)=O

bond	radicals formed	bond dissociation enthalpy (kJ/mol)
C-C	[CH]=C + [CH2]C(=O)NCOC(C)=O	403
C-C	[CH2]C=C + CC(=O)OCN[C]=O	307
C-N	C=CC[C]=O + CC(=O)OC[NH]	413
C-N	C=CCC([NH])=O + [CH2]OC(C)=O	418
C-O	[CH2]NC(=O)CC=C + CC([O])=O	356
C-O	C=CCC(=O)NC[O] + C[C]=O	419
C-C	C=CCC(=O)NCO[C]=O + [CH3]	398
C-H	[CH]=CCC(=O)NCOC(C)=O + [H]	465
C-H	C=[C]CC(=O)NCOC(C)=O + [H]	450
C-H	C=C[CH]C(=O)NCOC(C)=O + [H]	348
N-H	C=CCC(=O)[N]COC(C)=O + [H]	465
C-H	C=CCC(=O)N[CH]OC(C)=O + [H]	411
C-H	[CH2]C(=O)OCNC(=O)CC=C + [H]	412

## C=CCC(=O)NCOc1ccccc1

bond	radicals formed	bond dissociation enthalpy (kJ/mol)
C-C	[CH]=C + [CH2]C(=O)NCOc1ccccc1	408
C-C	[CH2]C=C + O=[C]NCOc1ccccc1	312
C-N	C=CC[C]=O + [NH]COc1ccccc1	409
C-N	C=CCC([NH])=O + [CH2]Oc1ccccc1	413
C-O	[CH2]NC(=O)CC=C + [O]c1ccccc1	265
C-O	C=CCC(=O)NC[O] + [c]1ccccc1	427
C-H	[CH]=CCC(=O)NCOc1ccccc1 + [H]	468
C-H	C=[C]CC(=O)NCOc1ccccc1 + [H]	453
C-H	C=C[CH]C(=O)NCOc1ccccc1 + [H]	345
N-H	C=CCC(=O)[N]COc1ccccc1 + [H]	461
C-H	C=CCC(=O)N[CH]Oc1ccccc1 + [H]	404
C-H	C=CCC(=O)NCOc1[c]cccc1 + [H]	479
C-H	C=CCC(=O)NCOc1c[c]ccc1 + [H]	471
C-H	C=CCC(=O)NCOc1cc[c]cc1 + [H]	475